Calculated geometry (isolated molecules, Å, at the energy minimum)

23
C7H12O3Si
H -2.10 0.27 -0.41
C -0.78 -1.97 -0.12
H 2.01 -1.97 0.07
H -1.80 -2.32 0.06
H 1.60 -2.89 -1.38
H -0.69 -1.68 -1.17
C 0.06 1.97 -0.50
H 1.05 4.34 0.61
Si 0.98 3.64 -0.69
C -0.92 1.75 0.63
O 0.39 -0.60 1.46
C -0.55 -0.72 0.70
C 0.20 -3.08 0.22
H 0.21 4.46 -1.64
H 2.22 -3.75 0.06
O -0.16 -4.04 0.86
O 0.27 1.09 -1.32
H -1.66 2.56 0.62
H 2.32 3.36 -1.22
C 1.60 -2.92 -0.29
H -2.31 0.26 1.34
C -1.57 0.38 0.54
H -0.37 1.85 1.57
SMILES: CC(=O)CC(=O)CCC(=O)[SiH3]

30
C13H13ClO3
C -1.63 -2.45 -0.72
C -1.60 0.30 0.38
C 1.58 2.92 1.31
O -0.52 2.33 -1.21
C -0.42 -1.87 -0.37
H 3.20 3.42 0.03
C -1.30 1.68 0.95
H 0.75 4.23 -0.20
C 0.73 -3.88 -1.05
H 3.47 1.97 1.03
O 0.75 0.00 0.46
C -0.33 -0.49 0.18
H -2.56 -1.91 -0.60
C -1.68 -3.74 -1.24
H -2.22 2.23 1.13
H 1.64 -4.45 -1.19
H 2.38 1.91 -0.38
Cl -0.53 -6.04 -2.05
H 1.70 -2.13 -0.26
H -2.11 0.39 -0.58
H -0.77 1.61 1.90
C 2.74 2.52 0.45
C -0.49 -4.44 -1.40
O 1.55 2.73 2.51
C 0.40 3.57 0.60
H -0.16 4.13 1.35
H -2.62 -4.20 -1.51
H -2.26 -0.25 1.05
C 0.76 -2.60 -0.54
C -0.48 2.50 -0.02
SMILES: CC(=O)CC(=O)CCC(=O)c1ccc(Cl)cc1

20
C7H10O3
H 0.87 1.81 -1.12
C 1.24 0.55 0.52
H 3.23 -0.12 1.14
C -1.02 1.06 -0.40
H -3.02 0.35 1.57
H 1.44 -1.88 -0.70
O 2.99 -0.43 -0.96
H 3.09 -2.34 -0.02
C 2.40 -1.56 -0.31
C 2.48 -0.26 0.37
H -1.16 1.81 0.39
H 0.60 0.12 -1.47
C -3.05 -0.14 0.60
C -1.65 -0.23 0.07
O 0.90 0.92 1.63
O -1.05 -1.28 0.02
H -1.58 1.41 -1.27
H -3.48 -1.14 0.72
H -3.68 0.46 -0.05
C 0.45 0.88 -0.72
SMILES: CC(=O)CCC(=O)[C@H]1CO1

19
C6H10O3
C -0.29 0.17 1.32
H -0.64 -1.70 -2.89
O 0.25 -2.05 -2.98
H -1.37 0.02 1.31
C 0.01 1.48 0.63
C -0.09 -1.20 -0.75
C 0.88 -1.77 -1.76
H 0.00 0.26 2.37
H -1.79 2.58 0.89
C 0.42 -0.99 0.65
O -1.23 -0.95 -1.08
H 0.23 -1.92 1.20
H -0.34 3.59 0.65
H 1.49 -0.83 0.63
H 1.33 -2.67 -1.34
O 0.81 1.53 -0.28
H 1.68 -1.03 -1.88
C -0.73 2.69 1.12
H -0.65 2.78 2.21
SMILES: CC(=O)CCC(=O)CO

15
C5H7FO2
H 2.05 0.99 1.09
C 1.60 -1.06 0.98
C 1.50 0.33 0.42
C 0.06 0.75 0.26
H 2.03 0.33 -0.53
F 2.88 -1.47 1.02
H -0.49 0.64 1.19
H 0.01 1.81 -0.02
H -2.50 1.04 -0.71
H -2.51 -0.56 0.01
H -2.53 -0.40 -1.76
C -2.14 0.02 -0.84
O -0.01 -0.65 -1.66
C -0.64 -0.03 -0.84
O 0.72 -1.75 1.38
SMILES: CC(=O)CCC(=O)F